Computed tautomers (gas phase, 298.15 K, from a machine-learned potential, ±0.5 kcal/mol)

tautomer A: tautomer B, ΔH (A to B) (kcal/mol), ΔG (A to B) (kcal/mol)
- C[Si](C)(C)C=C[N+](=O)[O-]: C[Si](C)(C)C=C=[N+]([O-])O, 35.2, 34.7
- CC(=O)CC1CCOC1=O: CC(O)=CC1CCOC1=O, 8.6, 10.0
- CC(=O)CC1CCOC1=O: C=C(O)CC1=C(O)OCC1, 36.0, 36.2
- CC(=O)CC1CCOC1=O: CC(O)=CC1=C(O)OCC1, 30.7, 31.3
- CC(=O)CC1CCOC1=O: CC(=O)CC1=C(O)OCC1, 22.8, 23.0
- COC(=O)c1cc(OCNC(C)=O)cnc1C=NO: C=C(O)NCOc1cnc(CN=O)c(C(=O)OC)c1, 40.7, 40.6
- COC(=O)c1cc(OCNC(C)=O)cnc1C=NO: COC(=O)C1=CC(OCNC(C)=O)=CNC1=C=NO, 42.2, 40.6
- COC(=O)c1cc(OCNC(C)=O)cnc1C=NO: COC(=O)C1C=C(OCN=C(C)O)C=NC1=CN=O, 52.4, 52.1
- COC(=O)c1cc(OCNC(C)=O)cnc1C=NO: COC(=O)c1cc(OCN=C(C)O)cnc1C=NO, 14.2, 14.5